**Tautomers (computed, isolated molecules, 298.15 K, ±3 kJ/mol)**

tautomer A: tautomer B | ΔH (A to B) (kJ/mol) | ΔG (A to B) (kJ/mol) | B at equilibrium (%)
COC(=O)C(N)C(=O)OCC(C)(C)C: COC(=O)C(=N)C(O)OCC(C)(C)C | 83.5 | 84.3 | <1
COC(=O)C(N)C(=O)OCC(C)(C)C: COC(O)C(=N)C(=O)OCC(C)(C)C | 88.1 | 88.0 | <1
COC(=O)C(N)C(=O)OCC(C)(C)C: COC(O)=C(N)C(=O)OCC(C)(C)C | 50.2 | 51.3 | <1
COC(=O)C(N)C(=O)OCC(C)(C)C: COC(=O)C(N)=C(O)OCC(C)(C)C | 49.7 | 51.0 | <1
C=Cc1cccc(C(=O)CC(N)=O)c1: C=Cc1cccc(C(=O)CC(=N)O)c1 | 55.9 | 56.8 | <1
C=Cc1cccc(C(=O)CC(N)=O)c1: C=Cc1cccc(C(=O)C=C(N)O)c1 | 16.3 | 18.6 | <1
C=Cc1cccc(C(=O)CC(N)=O)c1: C=Cc1cccc(C(O)=CC(N)=O)c1 | -2.1 | -2.0 | 70
C=Cc1cccc(C(=O)CC(N)=O)c1: C=Cc1cccc(C(O)=CC(=N)O)c1 | 56.0 | 58.8 | <1
NC(F)C(=O)NCBr: NC(F)C(O)=NCBr | 55.3 | 56.4 | <1
NC(F)C(=O)NCBr: NC(F)=C(O)NCBr | 96.3 | 97.6 | <1
NC(F)C(=O)NCBr: N=C(F)C(O)NCBr | 73.0 | 74.9 | <1